# Calculated reaction thermochemistry (gas phase, 298.15 K, ±4 kJ/mol)

reaction: reaction enthalpy (kJ/mol) | ΔG (kJ/mol)
COc1ccc2c(N(C)C)c[nH]c2c1 + O[N+](=O)[O-] (nitric acid) ⇌ COc1ccc2c(N(C)C)c([N+](=O)[O-])[nH]c2c1 + O (water): -121.7 | -116.6
COc1ccc2c(N(C)C)c[nH]c2c1 + ClCl (chlorine) ⇌ COc1ccc2c(N(C)CCl)c[nH]c2c1 + Cl (hydrogen chloride): -144.0 | -141.3
COc1ccc2c(N(C)C)c[nH]c2c1 + ClCl (chlorine) ⇌ COc1ccc2c(N(C)C)c(Cl)[nH]c2c1 + Cl (hydrogen chloride): -105.7 | -106.1
COc1ccc2c(N(C)C)c[nH]c2c1 + O[N+](=O)[O-] (nitric acid) ⇌ COc1cc2[nH]cc(N(C)C)c2cc1[N+](=O)[O-] + O (water): -107.1 | -102.1
COc1ccc2c(N(C)C)c[nH]c2c1 + ClCl (chlorine) ⇌ CN(C)c1c[nH]c2cc(OCCl)ccc12 + Cl (hydrogen chloride): -128.3 | -124.7
COc1ccc2c(N(C)C)c[nH]c2c1 + ClCl (chlorine) ⇌ COc1ccc2c(N(C)C)c[nH]c2c1Cl + Cl (hydrogen chloride): -119.0 | -117.2